Conformers, calculated (isolated molecules, atoms numbered as in the SMILES, hydrogens last, ±0.004 eV)

CC(C)[C@H]1C(=O)OC[C@H]1C#N

| conformer | shape | ΔE (eV) |
| --- | --- | --- |
| 1 | C1-C2-C4-C5 70° | 0.000 |
| 2 | C1-C2-C4-C5 -171° | 0.005 |
| 3 | C1-C2-C4-C5 -66° | 0.040 |
| 4 | C1-C2-C4-C5 159° | 0.064 |
| 5 | C1-C2-C4-C5 83° | 0.085 |

CC(C)[C@H]1C(=O)OC[C@H]1C(=O)O

| conformer | shape | ΔE (eV) |
| --- | --- | --- |
| 1 | C1-C2-C4-C5 74°; C8-C9-C10-O11 13°; C9-C10-O12-H24 -179° | 0.000 |
| 2 | C1-C2-C4-C5 71°; C8-C9-C10-O11 81°; C9-C10-O12-H24 177° | 0.031 |
| 3 | C1-C2-C4-C5 -173°; C8-C9-C10-O11 -123°; C9-C10-O12-H24 -179° | 0.035 |
| 4 | C1-C2-C4-C5 -60°; C8-C9-C10-O11 21°; C9-C10-O12-H24 -179° | 0.059 |
| 5 | C1-C2-C4-C5 -58°; C8-C9-C10-O11 -139°; C9-C10-O12-H24 178° | 0.083 |

CC(C)[C@H]1C(=O)OC[C@@H]1C(=O)O

| conformer | shape | ΔE (eV) |
| --- | --- | --- |
| 1 | C1-C2-C4-C5 -60°; C8-C9-C10-O11 -66°; C9-C10-O12-H24 -179° | 0.000 |
| 2 | C1-C2-C4-C5 -50°; C8-C9-C10-O11 -110°; C9-C10-O12-H24 -179° | 0.040 |
| 3 | C1-C2-C4-C5 74°; C8-C9-C10-O11 -37°; C9-C10-O12-H24 178° | 0.041 |
| 4 | C1-C2-C4-C5 -62°; C8-C9-C10-O11 -3°; C9-C10-O12-H24 179° | 0.047 |
| 5 | C1-C2-C4-C5 173°; C8-C9-C10-O11 -115°; C9-C10-O12-H24 -179° | 0.059 |

CC(C)[C@H]1C(=O)OC[C@@H]1F

| conformer | shape | ΔE (eV) |
| --- | --- | --- |
| 1 | C1-C2-C4-C5 -63° | 0.000 |
| 2 | C1-C2-C4-C5 174° | 0.022 |
| 3 | C1-C2-C4-C5 -51° | 0.044 |

CC(C)[C@H]1C(=O)OC[C@@H]1O

| conformer | shape | ΔE (eV) |
| --- | --- | --- |
| 1 | C1-C2-C4-C5 -164°; C8-C9-O10-H22 175° | 0.000 |
| 2 | C1-C2-C4-C5 69°; C8-C9-O10-H22 -174° | 0.027 |
| 3 | C1-C2-C4-C5 -164°; C8-C9-O10-H22 76° | 0.039 |

CC(C)[C@H]1C(=O)OC[C@@H]1c1ccccc1

| conformer | shape | ΔE (eV) |
| --- | --- | --- |
| 1 | C1-C2-C4-C5 -67°; C8-C9-C10-C11 -64° | 0.000 |
| 2 | C1-C2-C4-C5 72°; C8-C9-C10-C11 -59° | 0.019 |
| 3 | C1-C2-C4-C5 -62°; C8-C9-C10-C11 -54° | 0.046 |
| 4 | C1-C2-C4-C5 -55°; C8-C9-C10-C11 -45° | 0.070 |
| 5 | C1-C2-C4-C5 172°; C8-C9-C10-C11 -74° | 0.090 |